## Electron affinities of radicals, calculated (isolated molecules, 298.15 K, ±1.9 kJ/mol)

radical                       anion                          electron affinity (kJ/mol)
CP(C)CC([NH])=S               CP(C)CC([NH-])=S               264.3
COCCC([NH])=S                 COCCC([NH-])=S                 274.2
[CH2]S(=O)(=O)CC(F)=S         [CH2-]S(=O)(=O)CC(F)=S         276.0
[CH2]S(=O)(=O)C(=S)Cc1ccncc1  [CH2-]S(=O)(=O)C(=S)Cc1ccncc1  292.6
CS(=O)(=O)[CH]C(F)=S          CS(=O)(=O)[CH-]C(F)=S          344.7